**Electron affinities of radicals, calculated (gas phase, 298.15 K, ±2 kJ/mol)**

radical: anion | electron affinity (kJ/mol)
CN(C)[SiH2]OC[CH]C#N: CN(C)[SiH2]OC[CH-]C#N | 193.6